Isomers (calculated, isolated molecules, 298.15 K)

C12H14N2O2 (±0.011 eV)

isomer: enthalpy above the lowest of these (eV)
CC(=O)Nc1cccc(/C=C\CC(N)=O)c1: 0.000
CC(=O)Nc1cccc(/C=C/CC(N)=O)c1: 0.093

C6H7F3N2OS (±0.02 eV)

CSc1cncn1COC(F)(F)F: 0.000
CNc1nsc(OC)c1C(F)(F)F: 0.369
OCCc1snnc1CC(F)(F)F: 0.389

C15H17N3O2S2 (±0.014 eV)

O=S(=O)(N[C@]1(/C=C/c2ccccc2)CCCN1)c1ccns1: 0.000
O=S(=O)(N[C@]1(/C=C\c2ccccc2)CCCN1)c1ccns1: 0.250